Computed bond dissociation enthalpies (isolated molecules, 298.15 K, some bonds left out, ±2 kJ/mol):

NC(=O)N1CCC(O)CC1=O

bond	radicals formed	bond dissociation enthalpy (kJ/mol)
C-O	NC(=O)N1CC[CH]CC1=O + hydroxyl radical, [OH]	392
C-H	NC(=O)N1[CH]CC(O)CC1=O + hydrogen atom, [H]	394
C-H	NC(=O)N1CC[C](O)CC1=O + hydrogen atom, [H]	395
C-H	NC(=O)N1CCC(O)[CH]C1=O + hydrogen atom, [H]	395
C-N	N[C]=O + O=C1CC(O)CC[N]1	416
C-H	NC(=O)N1C[CH]C(O)CC1=O + hydrogen atom, [H]	419
C-N	amino radical, [NH2] + O=[C]N1CCC(O)CC1=O	431
O-H	NC(=O)N1CCC([O])CC1=O + hydrogen atom, [H]	449
N-H	[NH]C(=O)N1CCC(O)CC1=O + hydrogen atom, [H]	475

N#CC(O)(Cc1ccc([N+](=O)[O-])cc1)C1CC1

bond	radicals formed	bond dissociation enthalpy (kJ/mol)
C-C	N#C[C](O)C1CC1 + [CH2]c1ccc([N+](=O)[O-])cc1	269
C-N	N#CC(O)(Cc1cc[c]cc1)C1CC1 + O=[N+][O-]	308
C-O	N#C[C](Cc1ccc([N+](=O)[O-])cc1)C1CC1 + hydroxyl radical, [OH]	352
C-C	N#C[C](O)Cc1ccc([N+](=O)[O-])cc1 + [CH]1CC1	373
C-H	N#CC(O)([CH]c1ccc([N+](=O)[O-])cc1)C1CC1 + hydrogen atom, [H]	383
C-C	[CH2]C(O)(C#N)C1CC1 + O=[N+]([O-])c1cc[c]cc1	445
C-H	N#CC(O)(Cc1ccc([N+](=O)[O-])cc1)[C]1CC1 + hydrogen atom, [H]	453
O-H	N#CC([O])(Cc1ccc([N+](=O)[O-])cc1)C1CC1 + hydrogen atom, [H]	455
C-H	N#CC(O)(Cc1ccc([N+](=O)[O-])cc1)C1[CH]C1 + hydrogen atom, [H]	457
C-C	[C]#N + O=[N+]([O-])c1ccc(C[C](O)C2CC2)cc1	468
C-H	N#CC(O)(Cc1[c]cc([N+](=O)[O-])cc1)C1CC1 + hydrogen atom, [H]	474
C-H	N#CC(O)(Cc1c[c]c([N+](=O)[O-])cc1)C1CC1 + hydrogen atom, [H]	483

[N-]=[N+]=NCC(=O)CF

bond	radicals formed	bond dissociation enthalpy (kJ/mol)
C-N	[N]=[N+]=[N-] + [CH2]C(=O)CF	264
C-C	[CH2]N=[N+]=[N-] + O=[C]CF	312
C-H	[N-]=[N+]=N[CH]C(=O)CF + hydrogen atom, [H]	332
C-C	[N-]=[N+]=NC[C]=O + [CH2]F	347
C-H	[N-]=[N+]=NCC(=O)[CH]F + hydrogen atom, [H]	382
C-F	[CH2]C(=O)CN=[N+]=[N-] + fluorine atom, [F]	435

CC(=O)OC1CCCC(C=O)O1

bond	radicals formed	bond dissociation enthalpy (kJ/mol)
C-C	CC(=O)OC1CCC[CH]O1 + formyl radical, [CH]=O	339
C-H	CC(=O)OC1CCCC([C]=O)O1 + hydrogen atom, [H]	379
C-O	CC([O])=O + O=CC1CCC[CH]O1	382
C-C	methyl radical, [CH3] + O=[C]OC1CCCC(C=O)O1	390
C-O	acetyl radical, C[C]=O + [O]C1CCCC(C=O)O1	408
C-H	CC(=O)O[C]1CCCC(C=O)O1 + hydrogen atom, [H]	412
C-H	[CH2]C(=O)OC1CCCC(C=O)O1 + hydrogen atom, [H]	414
C-H	CC(=O)OC1C[CH]CC(C=O)O1 + hydrogen atom, [H]	417
C-H	CC(=O)OC1CC[CH]C(C=O)O1 + hydrogen atom, [H]	420
C-H	CC(=O)OC1[CH]CCC(C=O)O1 + hydrogen atom, [H]	421

O=Cc1cc(O)ccn1

bond	radicals formed	bond dissociation enthalpy (kJ/mol)
C-H	O=[C]c1cc(O)ccn1 + hydrogen atom, [H]	392
C-C	formyl radical, [CH]=O + Oc1c[c]ncc1	395
O-H	[O]c1ccnc(C=O)c1 + hydrogen atom, [H]	403
C-H	O=Cc1cc(O)c[c]n1 + hydrogen atom, [H]	454
C-O	O=Cc1c[c]ccn1 + hydroxyl radical, [OH]	474
C-H	O=Cc1cc(O)[c]cn1 + hydrogen atom, [H]	481
C-H	O=Cc1[c]c(O)ccn1 + hydrogen atom, [H]	485

OCc1ncncn1

bond	radicals formed	bond dissociation enthalpy (kJ/mol)
C-H	O[CH]c1ncncn1 + hydrogen atom, [H]	332
C-O	hydroxyl radical, [OH] + [CH2]c1ncncn1	360
C-C	[CH2]O + [c]1ncncn1	417
C-H	OCc1n[c]ncn1 + hydrogen atom, [H]	454
O-H	[O]Cc1ncncn1 + hydrogen atom, [H]	459